# Calculated isomers of C11H18S2 (isolated molecules, 298.15 K, machine-learned potential, ±2 kJ/mol)

isomer,relative enthalpy (kJ/mol)
C[C@H]1CC[C@@H]2[C@H]3CCS[C@H]3S[C@H]2C1,0.0
C1C[C@H]2CCSC[C@]23SCC[C@@H]3C1,4.4
C1C[C@H]2C[C@H]3CCSC[C@@H]3S[C@@H]2C1,10.5
C1CC[C@]23CSCS[C@H]2CC[C@@H]3C1,30.3
C1C[C@H]2SC[C@H]3CCSCC[C@@]32C1,33.7
C1CS[C@H]2C[C@H]3CC[C@H]3C[C@@H]2CS1,108.2